**Geometry and vibrations, computed (gas phase, Å, at the energy minimum)**

C=C(C)C[C@H](Br)CCl, C6H10BrCl:

Frequencies (harmonic, cm-1): 40, 72, 102, 132, 171, 208, 247, 304, 357, 407, 446, 537, 626, 713, 758, 825, 897, 917, 943, 1000, 1024, 1061, 1070, 1125, 1174, 1182, 1273, 1300, 1320, 1337, 1393, 1419, 1454, 1473, 1490, 1494, 1503, 1709, 3023, 3028, 3083, 3087, 3100, 3123, 3131, 3144, 3172, 3234
Zero-point energy: 386.5 kJ/mol
Entropy at 298.15 K (vibrations below 60 cm^-1 counted as 60): 421.6 J/(mol K)
Rotational constants (GHz): 1.171, 0.797, 0.533

18
C=C(C)C[C@H](Br)CCl C6H10BrCl
C -0.1654 0.5843 -2.3838
C -0.3658 -0.0983 -1.2559
H 2.0946 0.8816 1.9626
H -2.2333 -0.9262 -1.9075
C 0.6692 -0.1120 -0.1669
H 1.0477 -1.1322 -0.0459
Br -0.5189 2.1503 1.1187
Cl 1.7664 -1.3620 2.6000
H -0.8956 0.5763 -3.1810
H 0.7316 1.1696 -2.5329
C 0.1584 0.3158 1.1983
H -2.2007 -0.4760 -0.2049
H 1.5130 0.5221 -0.4435
C 1.2235 0.3117 2.2733
C -1.6091 -0.9019 -1.0175
H -1.3631 -1.9278 -0.7370
H -0.6924 -0.2807 1.5162
H 0.8400 0.7055 3.2078

C[C@H](Cl)NN[C@H](NN)[Si@](C)(CC(F)(F)F)[C@H]1CCCCSC1, C12H26ClF3N4SSi:

Frequencies (harmonic, cm-1): 12, 26, 31, 40, 47, 56, 64, 75, 97, 103, 119, 131, 140, 149, 152, 161, 171, 178, 202, 222, 227, 245, 250, 258, 274, 282, 311, 322, 332, 350, 357, 373, 417, 442, 454, 490, 505, 528, 540, 596, 631, 646, 685, 687, 709, 711, 736, 747, 768, 777, 795, 818, 827, 835, 843, 870, 888, 903, 938, 950, 963, 994, 994, 1025, 1033, 1052, 1062, 1067, 1099, 1104, 1131, 1133, 1137, 1155, 1160, 1172, 1183, 1210, 1211, 1231, 1241, 1254, 1280, 1286, 1292, 1295, 1304, 1312, 1320, 1326, 1334, 1352, 1360, 1381, 1386, 1390, 1397, 1420, 1454, 1459, 1459, 1465, 1469, 1471, 1485, 1494, 1494, 1498, 1498, 1530, 1540, 1654, 2992, 3021, 3030, 3032, 3037, 3038, 3041, 3049, 3050, 3055, 3068, 3083, 3085, 3091, 3106, 3108, 3113, 3122, 3125, 3139, 3154, 3429, 3442, 3461, 3475, 3528
Zero-point energy: 1043.0 kJ/mol
Entropy at 298.15 K (vibrations below 60 cm^-1 counted as 60): 737.3 J/(mol K)
Rotational constants (GHz): 0.350, 0.117, 0.106

48
C[C@H](Cl)NN[C@H](NN)[Si@](C)(CC(F)(F)F)[C@H]1CCCCSC1 C12H26ClF3N4SSi
H -0.7518 3.7042 -1.1086
H 3.4551 -4.0692 -0.1068
H 2.8454 -4.8174 -1.5695
H -3.6596 5.2721 0.3644
H 1.3927 -4.2741 1.0449
H 0.7058 3.3082 0.5018
Si -0.5963 -0.1051 0.2644
C 2.3056 -2.7560 -1.3702
H -2.4511 0.1421 -1.3632
C 2.5830 -4.1293 -0.7641
H -2.8039 1.0050 0.1300
C -1.9087 4.0467 0.5059
H -1.6888 -2.7872 -0.1312
Cl -0.9425 5.4790 1.1694
F 0.4690 -0.1878 4.2311
H 2.1607 2.6222 -1.6614
H 1.9862 -1.9142 0.6050
C -2.3731 0.0905 -0.2760
N -0.0425 2.6254 0.4284
F 0.8845 -1.7581 2.8241
H -1.4477 -0.7553 2.5098
C 0.5832 -0.4495 2.9214
H -0.4716 -2.9876 1.1209
H -0.3953 1.5963 -2.0447
N 0.5476 1.4625 -1.6918
H 3.2541 -2.3569 -1.7346
H 1.4142 2.5983 -3.0729
H -0.9197 0.9247 2.4401
H -3.7158 3.7777 -0.5938
H 1.6635 -2.8726 -2.2444
S -0.2066 -4.5049 -0.6789
C -0.6163 -2.8920 0.0434
H -0.1271 -1.5767 -1.5657
H -2.1981 3.5097 1.4034
H 1.5776 -5.7896 0.1849
H -2.7362 5.1543 -1.1341
N 1.2368 2.7017 -2.0785
H 2.0432 -0.7470 -0.6955
H -2.9779 -0.7536 0.0586
C -0.6528 -0.0958 2.1587
N -1.1136 3.2026 -0.2991
C -3.0821 4.5995 -0.2631
F 1.6641 0.2251 2.4905
C 1.4348 -4.7182 0.0495
H 1.4439 1.2452 0.1624
C 1.6625 -1.7325 -0.4227
C 0.1267 -1.6705 -0.5016
C 0.4389 1.4084 -0.2406

CC(=O)C[C@H](O)CCF, C6H11FO2:

Frequencies (harmonic, cm-1): 35, 60, 95, 100, 120, 197, 248, 309, 334, 420, 442, 482, 573, 599, 622, 820, 828, 860, 921, 952, 980, 1018, 1025, 1103, 1127, 1145, 1200, 1243, 1246, 1281, 1306, 1359, 1396, 1401, 1414, 1432, 1435, 1460, 1465, 1474, 1486, 1522, 1758, 3008, 3042, 3048, 3050, 3074, 3090, 3099, 3119, 3136, 3167, 3777
Zero-point energy: 442.0 kJ/mol
Entropy at 298.15 K (vibrations below 60 cm^-1 counted as 60): 422.6 J/(mol K)
Rotational constants (GHz): 2.682, 0.932, 0.763

20
CC(=O)C[C@H](O)CCF C6H11FO2
H 2.3741 -1.5707 1.9210
H 0.2927 -0.9954 -0.5226
H -0.3497 1.5728 0.9874
C 0.3443 -0.9948 1.5957
O -1.8678 0.4138 0.2158
O -0.5536 -0.7613 2.3822
C 1.3895 -2.0367 1.8845
H 1.1757 -2.5266 2.8286
H -1.1094 2.4955 -1.0961
H 0.6023 2.0984 -1.2180
H 1.4825 0.0847 0.1550
C -0.5316 0.8841 0.1552
C -0.7000 0.8792 -2.3897
H 1.4110 -2.7695 1.0780
H -1.6050 0.2874 -2.2716
H -1.9591 0.0049 1.0834
C -0.3977 1.6688 -1.1397
H -0.7988 1.5370 -3.2512
C 0.4550 -0.2687 0.2762
F 0.3459 -0.0030 -2.6740

COC(=O)O, C2H4O3:

Frequencies (harmonic, cm-1): 137, 180, 305, 532, 554, 674, 809, 924, 1114, 1192, 1231, 1235, 1423, 1494, 1500, 1511, 1822, 3072, 3157, 3188, 3824
Zero-point energy: 178.7 kJ/mol
Entropy at 298.15 K (vibrations below 60 cm^-1 counted as 60): 303.6 J/(mol K)
Rotational constants (GHz): 11.252, 4.482, 3.271

9
COC(=O)O C2H4O3
H -1.4856 0.7448 0.7301
O 1.6003 0.0530 -1.4264
H 1.4893 -0.3178 -2.3074
C 0.4341 -0.1426 -0.8005
O -0.5292 -0.6759 -1.2831
O 0.5286 0.3487 0.4268
C -0.6684 0.2050 1.2000
H -0.4351 0.6288 2.1690
H -0.9339 -0.8441 1.2914